Enthalpies of homolysis (calculated, gas phase, 298.15 K, from a machine-learned potential, ±2 kJ/mol):

CS(=O)(=O)C(N)C(=O)NCC1CC1

bond  radicals formed                       enthalpy of homolysis (kJ/mol)
C-S   C[S](=O)=O + N[CH]C(=O)NCC1CC1        237
C-S   [CH3] + NC(C(=O)NCC1CC1)[S](=O)=O     298
C-C   CS(=O)(=O)[CH]N + O=[C]NCC1CC1        333
C-H   CS(=O)(=O)[C](N)C(=O)NCC1CC1 + [H]    340
C-N   CS(=O)(=O)[CH]C(=O)NCC1CC1 + [NH2]    369
C-H   CS(=O)(=O)C(N)C(=O)N[CH]C1CC1 + [H]   384
C-C   [CH2]NC(=O)C(N)S(C)(=O)=O + [CH]1CC1  388
C-N   CS(=O)(=O)C(N)C([NH])=O + [CH2]C1CC1  406
N-H   CS(=O)(=O)C([NH])C(=O)NCC1CC1 + [H]   428
C-N   CS(=O)(=O)C(N)[C]=O + [NH]CC1CC1      431
C-H   [CH2]S(=O)(=O)C(N)C(=O)NCC1CC1 + [H]  435
C-H   CS(=O)(=O)C(N)C(=O)NC[C]1CC1 + [H]    447
C-H   CS(=O)(=O)C(N)C(=O)NCC1[CH]C1 + [H]   456
N-H   CS(=O)(=O)C(N)C(=O)[N]CC1CC1 + [H]    465

COC(=O)c1ncc[nH]1

bond  radicals formed              enthalpy of homolysis (kJ/mol)
C-O   [CH3] + [O]C(=O)c1ncc[nH]1   376
C-H   [CH2]OC(=O)c1ncc[nH]1 + [H]  416
C-O   C[O] + O=[C]c1ncc[nH]1       424
N-H   COC(=O)C1=NC=C[N]1 + [H]     427
C-C   CO[C]=O + [c]1ncc[nH]1       469
C-H   COC(=O)c1n[c]c[nH]1 + [H]    492
C-H   COC(=O)c1nc[c][nH]1 + [H]    504

C#Cc1cccc(C#N)c1

bond  radicals formed           enthalpy of homolysis (kJ/mol)
C-H   C#Cc1c[c]cc(C#N)c1 + [H]  475
C-H   C#Cc1[c]ccc(C#N)c1 + [H]  479
C-H   C#Cc1cc[c]c(C#N)c1 + [H]  481
C-H   C#Cc1[c]c(C#N)ccc1 + [H]  485
C-H   [C]#Cc1cccc(C#N)c1 + [H]  554
C-C   C#Cc1c[c]ccc1 + [C]#N     557
C-C   [C]#C + N#Cc1c[c]ccc1     584

O=C1CCC1c1ccccc1

bond  radicals formed            enthalpy of homolysis (kJ/mol)
C-H   O=C1CC[C]1c1ccccc1 + [H]   335
C-H   O=C1[CH]CC1c1ccccc1 + [H]  392
C-C   O=C1[CH]CC1 + [c]1ccccc1   403
C-H   O=C1C[CH]C1c1ccccc1 + [H]  423
C-H   O=C1CCC1c1[c]cccc1 + [H]   470
C-H   O=C1CCC1c1c[c]ccc1 + [H]   471
C-H   O=C1CCC1c1cc[c]cc1 + [H]   472

CS(=O)(=O)CC=CC1CC1

bond  radicals formed                enthalpy of homolysis (kJ/mol)
C-S   C[S](=O)=O + [CH2]C=CC1CC1     239
C-S   [CH3] + O=[S](=O)CC=CC1CC1     300
C-H   CS(=O)(=O)[CH]C=CC1CC1 + [H]   362
C-H   CS(=O)(=O)CC=C[C]1CC1 + [H]    398
C-H   [CH2]S(=O)(=O)CC=CC1CC1 + [H]  437
C-C   [CH2]S(C)(=O)=O + [CH]=CC1CC1  440
C-H   CS(=O)(=O)CC=[C]C1CC1 + [H]    449
C-H   CS(=O)(=O)CC=CC1[CH]C1 + [H]   455
C-H   CS(=O)(=O)C[C]=CC1CC1 + [H]    461
C-C   [CH]=CCS(C)(=O)=O + [CH]1CC1   467

CC(=O)c1ccc2ccc([N+](=O)[O-])nc2c1

bond  radicals formed                               enthalpy of homolysis (kJ/mol)
C-N   CC(=O)c1ccc2cc[c]nc2c1 + O=[N+][O-]           273
C-C   [CH3] + O=[C]c1ccc2ccc([N+](=O)[O-])nc2c1     361
C-H   [CH2]C(=O)c1ccc2ccc([N+](=O)[O-])nc2c1 + [H]  404
C-C   C[C]=O + O=[N+]([O-])c1ccc2cc[c]cc2n1         410
C-H   CC(=O)c1c[c]c2ccc([N+](=O)[O-])nc2c1 + [H]    474
C-H   CC(=O)c1ccc2[c]cc([N+](=O)[O-])nc2c1 + [H]    475
C-H   CC(=O)c1[c]cc2ccc([N+](=O)[O-])nc2c1 + [H]    477
C-H   CC(=O)c1[c]c2nc([N+](=O)[O-])ccc2cc1 + [H]    480
C-H   CC(=O)c1ccc2c[c]c([N+](=O)[O-])nc2c1 + [H]    483

C=CCc1ccc(Cl)cc1

bond  radicals formed             enthalpy of homolysis (kJ/mol)
C-H   C=C[CH]c1ccc(Cl)cc1 + [H]   327
C-C   [CH]=C + [CH2]c1ccc(Cl)cc1  369
C-C   [CH2]C=C + Clc1cc[c]cc1     372
C-Cl  C=CCc1cc[c]cc1 + [Cl]       407
C-H   C=[C]Cc1ccc(Cl)cc1 + [H]    451
C-H   [CH]=CCc1ccc(Cl)cc1 + [H]   466
C-H   C=CCc1[c]cc(Cl)cc1 + [H]    473
C-H   C=CCc1c[c]c(Cl)cc1 + [H]    478

CC(=O)Nc1cccc(CCCl)c1

bond  radicals formed                   enthalpy of homolysis (kJ/mol)
C-C   [CH2]c1cccc(NC(C)=O)c1 + [CH2]Cl  322
C-N   C[C]=O + [NH]c1cccc(CCCl)c1       349
C-Cl  [CH2]Cc1cccc(NC(C)=O)c1 + [Cl]    358
C-C   [CH3] + O=[C]Nc1cccc(CCCl)c1      368
C-H   CC(=O)Nc1cccc([CH]CCl)c1 + [H]    370
N-H   CC(=O)[N]c1cccc(CCCl)c1 + [H]     404
C-H   [CH2]C(=O)Nc1cccc(CCCl)c1 + [H]   410
C-H   CC(=O)Nc1cccc(C[CH]Cl)c1 + [H]    410
C-C   CC(=O)Nc1c[c]ccc1 + [CH2]CCl      431
C-N   CC([NH])=O + ClCCc1c[c]ccc1       460
C-H   CC(=O)Nc1[c]c(CCCl)ccc1 + [H]     472
C-H   CC(=O)Nc1c[c]cc(CCCl)c1 + [H]     472
C-H   CC(=O)Nc1[c]ccc(CCCl)c1 + [H]     474
C-H   CC(=O)Nc1cc[c]c(CCCl)c1 + [H]     475